## Computed effects of one substituent (isolated molecules, 298.15 K, ±2 kJ/mol)

### Bond dissociation enthalpy

{"substituent": "trifluoromethyl", "molecule": "CC(=O)C(=O)C(=O)C(F)(F)F", "product": "CC(=O)[C]=O + O=[C]C(F)(F)F", "bond_dissociation_enthalpy_kj_per_mol": 286}
{"substituent": "methoxymethyl", "molecule": "COCC(=O)C(=O)C(C)=O", "product": "COC[C]=O + CC(=O)[C]=O", "bond_dissociation_enthalpy_kj_per_mol": 289}
{"substituent": "fluoro", "molecule": "CC(=O)C(=O)C(=O)F", "product": "CC(=O)[C]=O + O=[C]F", "bond_dissociation_enthalpy_kj_per_mol": 318}
{"substituent": "H", "molecule": "CC(=O)C(=O)C=O", "product": "CC(=O)[C]=O + [CH]=O", "bond_dissociation_enthalpy_kj_per_mol": 281}
{"substituent": "methoxycarbonyl", "molecule": "COC(=O)C(=O)C(=O)C(C)=O", "product": "COC(=O)[C]=O + CC(=O)[C]=O", "bond_dissociation_enthalpy_kj_per_mol": 286}

### Deprotonation enthalpy

{"substituent": "cyano", "molecule": "CCC#CCC#N", "product": "CCC#C[CH-]C#N", "deprotonation_enthalpy_kj_per_mol": 1481}
{"substituent": "formyl", "molecule": "CCC#CCC=O", "product": "CCC#C[CH-]C=O", "deprotonation_enthalpy_kj_per_mol": 1463}
{"substituent": "carboxy", "molecule": "CCC#CCC(=O)O", "product": "CCC#C[CH-]C(=O)O", "deprotonation_enthalpy_kj_per_mol": 1479}
{"substituent": "carbamoyl", "molecule": "CCC#CCC(N)=O", "product": "CCC#C[CH-]C(N)=O", "deprotonation_enthalpy_kj_per_mol": 1502}
{"substituent": "methylsulfonyl", "molecule": "CCC#CCS(C)(=O)=O", "product": "CCC#C[CH-]S(C)(=O)=O", "deprotonation_enthalpy_kj_per_mol": 1478}

### Proton affinity

{"substituent": "dimethylamino", "molecule": "COC(=O)c1nc(N(C)C)c[nH]1", "product": "COC(=O)c1[nH]cc(N(C)C)[nH+]1", "proton_affinity_kj_per_mol": 962}
{"substituent": "methyl", "molecule": "COC(=O)c1nc(C)c[nH]1", "product": "COC(=O)c1[nH]cc(C)[nH+]1", "proton_affinity_kj_per_mol": 954}
{"substituent": "aminomethyl", "molecule": "COC(=O)c1nc(CN)c[nH]1", "product": "COC(=O)c1[nH]cc(CN)[nH+]1", "proton_affinity_kj_per_mol": 969}
{"substituent": "tert-butyl", "molecule": "COC(=O)c1nc(C(C)(C)C)c[nH]1", "product": "COC(=O)c1[nH]cc(C(C)(C)C)[nH+]1", "proton_affinity_kj_per_mol": 961}
{"substituent": "vinyl", "molecule": "C=Cc1c[nH]c(C(=O)OC)n1", "product": "C=Cc1c[nH]c(C(=O)OC)[nH+]1", "proton_affinity_kj_per_mol": 945}